Relaxed molecules, calculated positions (Å). Atoms in the order of the SMILES, hydrogens last

Cc1ncccc1C(C)C

Bonds of each atom but hydrogen, with their lengths:
C1: C2 1.503, H11 1.090, H12 1.091, H13 1.086
C2: C1 1.503, N3 1.339, C7 1.405
N3: C2 1.339, C4 1.335
C4: N3 1.335, C5 1.385, H14 1.083
C5: C4 1.385, C6 1.387, H15 1.080
C6: C5 1.387, C7 1.391, H16 1.083
C7: C2 1.405, C6 1.391, C8 1.512
C8: C7 1.512, C9 1.527, C10 1.529, H17 1.090
C9: C8 1.527, H18 1.091, H19 1.090, H20 1.091
C10: C8 1.529, H21 1.091, H22 1.089, H23 1.090

atom x y z
C1 1.273 1.865 -1.057
C2 1.090 1.016 0.170
N3 1.912 1.295 1.189
C4 1.809 0.575 2.308
C5 0.892 -0.451 2.469
C6 0.040 -0.735 1.412
C7 0.122 -0.001 0.233
C8 -0.804 -0.307 -0.922
C9 -2.264 -0.083 -0.533
C10 -0.593 -1.731 -1.436
H11 0.370 2.427 -1.295
H12 1.522 1.259 -1.929
H13 2.083 2.566 -0.876
H14 2.495 0.835 3.104
H15 0.848 -1.011 3.392
H16 -0.689 -1.530 1.505
H17 -0.569 0.377 -1.737
H18 -2.423 0.935 -0.174
H19 -2.920 -0.252 -1.387
H20 -2.565 -0.768 0.261
H21 -1.225 -1.923 -2.304
H22 0.444 -1.896 -1.723
H23 -0.847 -2.462 -0.668

C=C[C@@H](O/C=C\c1ccc(C#N)cc1)S(C)(=O)=O

Bonds of each atom but hydrogen, with their lengths:
C1: C2 1.331, H19 1.080, H20 1.079
C2: C1 1.331, C3 1.492, H21 1.081
C3: C2 1.492, O4 1.402, S15 1.821, H22 1.096
O4: C3 1.402, C5 1.367
C5: O4 1.367, C6 1.337, H23 1.082
C6: C5 1.337, C7 1.460, H24 1.081
C7: C6 1.460, C8 1.404, C14 1.402
C8: C7 1.404, C9 1.386, H25 1.077
C9: C8 1.386, C10 1.397, H26 1.080
C10: C9 1.397, C11 1.432, C13 1.395
C11: C10 1.432, N12 1.159
N12: C11 1.159
C13: C10 1.395, C14 1.385, H27 1.081
C14: C7 1.402, C13 1.385, H28 1.081
S15: C3 1.821, C16 1.763, O17 1.433, O18 1.432
C16: S15 1.763, H29 1.087, H30 1.087, H31 1.087
O17: S15 1.433
O18: S15 1.432

atom x y z
C1 -0.821 0.759 -3.191
C2 -0.835 -0.570 -3.256
C3 -0.185 -1.457 -2.248
O4 0.359 -0.705 -1.197
C5 1.380 -1.284 -0.497
C6 1.867 -0.768 0.636
C7 1.431 0.408 1.383
C8 0.386 1.255 0.981
C9 0.020 2.346 1.754
C10 0.693 2.620 2.947
C11 0.312 3.749 3.742
N12 0.003 4.662 4.385
C13 1.738 1.792 3.359
C14 2.095 0.702 2.582
S15 -1.372 -2.665 -1.578
C16 -2.507 -1.666 -0.672
O17 -0.647 -3.484 -0.652
O18 -2.044 -3.253 -2.698
H19 -1.304 1.348 -3.956
H20 -0.317 1.281 -2.392
H21 -1.335 -1.091 -4.061
H22 0.565 -2.104 -2.716
H23 1.780 -2.195 -0.922
H24 2.693 -1.321 1.062
H25 -0.141 1.058 0.063
H26 -0.786 2.992 1.439
H27 2.260 2.004 4.281
H28 2.902 0.061 2.907
H29 -3.240 -2.359 -0.266
H30 -2.979 -0.959 -1.349
H31 -1.971 -1.162 0.128

O=C(O)[C@@H](F)CCl

Bonds of each atom but hydrogen, with their lengths:
O1: C2 1.197
C2: O1 1.197, O3 1.333, C4 1.524
O3: C2 1.333, H8 0.965
C4: C2 1.524, F5 1.387, C6 1.507, H9 1.092
F5: C4 1.387
C6: C4 1.507, Cl7 1.776, H10 1.085, H11 1.085
Cl7: C6 1.776

atom x y z
O1 -1.519 1.415 0.327
C2 -0.433 1.179 -0.117
O3 0.514 2.104 -0.270
C4 -0.068 -0.232 -0.562
F5 1.206 -0.246 -1.110
C6 -0.153 -1.210 0.582
Cl7 0.959 -0.755 1.890
H8 1.307 1.680 -0.621
H9 -0.767 -0.529 -1.346
H10 -1.162 -1.201 0.981
H11 0.118 -2.206 0.247